# Conformers (calculated, gas phase, atoms numbered as in the SMILES, hydrogens last, ±0.4 kJ/mol)

## O=S(=O)(Nc1cocn1)[C@]12CCCCC[C@H]1CC2

conformer: shape, energy above the lowest (kJ/mol)
- 1: O1-S2-N4-C5 -171°; S2-N4-C5-C6 45°; O1-S2-C10-C11 -50°, 0.0
- 2: O1-S2-N4-C5 -166°; S2-N4-C5-C6 40°; O1-S2-C10-C11 -171°, 0.5
- 3: O1-S2-N4-C5 13°; S2-N4-C5-C6 8°; O1-S2-C10-C11 69°, 2.6
- 4: O1-S2-N4-C5 -31°; S2-N4-C5-C6 35°; O1-S2-C10-C11 -65°, 5.0
- 5: O1-S2-N4-C5 145°; S2-N4-C5-C6 -2°; O1-S2-C10-C11 -67°, 5.8

## O=S(=O)(Nc1conn1)[C@H]1SCc2nnsc2S1

- 1: O1-S2-N4-C5 179°; S2-N4-C5-C6 -90°; O1-S2-C10-S11 -72°, 0.0
- 2: O1-S2-N4-C5 -46°; S2-N4-C5-C6 60°; O1-S2-C10-S11 169°, 0.6
- 3: O1-S2-N4-C5 168°; S2-N4-C5-C6 -50°; O1-S2-C10-S11 164°, 3.6
- 4: O1-S2-N4-C5 -166°; S2-N4-C5-C6 44°; O1-S2-C10-S11 67°, 4.2
- 5: O1-S2-N4-C5 161°; S2-N4-C5-C6 -23°; O1-S2-C10-S11 43°, 10.1

## O=S(=O)(Nc1csc2nnccc12)c1c[nH]nn1

- 1: O1-S2-N4-C5 -56°; S2-N4-C5-C6 -102°; O1-S2-C14-C15 -12°, 0.0
- 2: O1-S2-N4-C5 -55°; S2-N4-C5-C6 -101°; O1-S2-C14-C15 -16°, 0.0
- 3: O1-S2-N4-C5 55°; S2-N4-C5-C6 -72°; O1-S2-C14-C15 5°, 0.3